Computed vibrations (gas phase, harmonic)

C=C[C@H](C)C[C@@H](C=C)C1CC1, C11H18:

Frequencies (harmonic, cm-1): 37, 61, 73, 80, 104, 125, 190, 220, 258, 276, 300, 334, 369, 412, 426, 497, 527, 672, 701, 780, 818, 832, 863, 884, 926, 931, 933, 938, 962, 988, 1001, 1021, 1021, 1045, 1048, 1072, 1106, 1118, 1136, 1156, 1200, 1205, 1212, 1224, 1257, 1283, 1300, 1319, 1322, 1334, 1366, 1381, 1408, 1421, 1462, 1463, 1474, 1486, 1502, 1511, 1518, 1691, 1692, 3012, 3025, 3030, 3039, 3061, 3105, 3121, 3126, 3126, 3139, 3140, 3141, 3143, 3147, 3225, 3230, 3231, 3239
Zero-point energy: 685.2 kJ/mol
Entropy at 298.15 K (vibrations below 60 cm^-1 counted as 60): 471.5 J/(mol K)
Rotational constants (GHz): 1.673, 0.590, 0.516

C=CC(C=C)C[C@H](C)C=C, C10H16:

Frequencies (harmonic, cm-1): 38, 72, 84, 88, 109, 172, 233, 257, 267, 294, 324, 333, 387, 456, 518, 520, 658, 691, 712, 814, 859, 927, 935, 939, 940, 958, 986, 999, 1020, 1024, 1029, 1056, 1060, 1111, 1127, 1178, 1219, 1253, 1279, 1314, 1319, 1323, 1331, 1342, 1363, 1382, 1410, 1451, 1462, 1466, 1486, 1503, 1508, 1686, 1692, 1694, 3010, 3021, 3029, 3042, 3059, 3102, 3118, 3121, 3130, 3136, 3142, 3144, 3153, 3233, 3234, 3240
Zero-point energy: 607.5 kJ/mol
Entropy at 298.15 K (vibrations below 60 cm^-1 counted as 60): 450.8 J/(mol K)
Rotational constants (GHz): 1.839, 0.810, 0.684

C=C[C@H](C)C[C@H](C=C)OC(F)(F)F, C9H13F3O:

Frequencies (harmonic, cm-1): 7, 36, 56, 75, 86, 97, 146, 196, 234, 249, 276, 319, 333, 336, 360, 451, 478, 486, 530, 614, 631, 681, 694, 732, 822, 865, 889, 940, 950, 957, 965, 999, 1015, 1025, 1046, 1062, 1108, 1140, 1176, 1181, 1216, 1252, 1280, 1299, 1319, 1319, 1326, 1340, 1365, 1368, 1406, 1414, 1464, 1470, 1492, 1504, 1508, 1692, 1699, 3032, 3034, 3045, 3080, 3098, 3107, 3123, 3125, 3143, 3147, 3162, 3234, 3242
Zero-point energy: 547.6 kJ/mol
Entropy at 298.15 K (vibrations below 60 cm^-1 counted as 60): 499.8 J/(mol K)
Rotational constants (GHz): 1.204, 0.443, 0.409